## Bond lengths and angles of O=S1(=O)CCC=C1c1ccc(F)cc1 (calculated, isolated molecules, atoms numbered as in the SMILES, hydrogens last)

bond,length (Å)
O1=S2,1.432
S2=O3,1.437
S2-C4,1.788
C4-C5,1.529
C5-C6,1.506
C6=C7,1.336
C7-C8,1.466
C8:C9,1.397
C9:C10,1.387
C10:C11,1.384
C11-F12,1.341
C11:C13,1.382
C13:C14,1.389
C7-S2,1.772
C14:C8,1.398

angle,value (degrees)
O1-S2-O3,119.0
O1-S2-C4,110.8
O1-S2-C7,111.0
O3-S2-C4,109.9
O3-S2-C7,108.9
C4-S2-C7,94.5
S2-C4-C5,106.0
C4-C5-C6,107.5
C5-C6-C7,117.4
C6-C7-C8,129.3
C6-C7-S2,109.9
C8-C7-S2,120.7
C7-C8-C9,120.0
C7-C8-C14,120.9